## Tautomeric equilibria (computed, gas phase, 298.15 K, ±1.7 kJ/mol)

tautomer A	tautomer B	ΔH (A to B) (kJ/mol)	ΔG (A to B) (kJ/mol)	B at equilibrium (%)
CCC(=O)OCC(=N)O	CCC(=O)OCC(N)=O	-48.9	-50.9	>99
CCC(=O)OC=C(N)O	CCC(=O)OCC(N)=O	-102.9	-103.6	>99
CC=C(O)OC=C(N)O	CCC(=O)OCC(N)=O	-210.6	-212.2	>99
CC=C(O)OCC(N)=O	CCC(=O)OCC(N)=O	-106.0	-107.7	>99
CC=C(O)OCCCl	CCC(=O)OCCCl	-108.6	-105.9	>99
CC=C(O)OCCN	CCC(=O)OCCN	-104.0	-106.9	>99